Computed reaction enthalpies from bond strengths (isolated molecules, 298.15 K, bond dissociation enthalpies in kJ/mol, from a machine-learned potential, ±2 kJ/mol)

C=CC=CC=CB(O)O + hydrogen chloride (Cl) -> OB(O)C=CC=CCl + ethylene (C=C)
Broken: C-C in C=CC=CC=CB(O)O 493, Cl-H in hydrogen chloride (Cl) 431
Formed: C-Cl in OB(O)C=CC=CCl 401, C-H in ethylene (C=C) 462
ΔH = 924 - 863 = 61 kJ/mol

CC(=O)NC1CC(=O)N(C(C)=O)C1 + hydrogen peroxide (OO) -> CC(=O)N1CC(O)CC1=O + CC(=O)NO
Broken: C-N in CC(=O)NC1CC(=O)N(C(C)=O)C1 393, O-O in hydrogen peroxide (OO) 210
Formed: C-O in CC(=O)N1CC(O)CC1=O 393, N-O in CC(=O)NO 294
ΔH = 603 - 687 = -84 kJ/mol

CSC(C)(C)CO + hydrogen bromide (Br) -> OCBr + CSC(C)C
Broken: C-C in CSC(C)(C)CO 342, Br-H in hydrogen bromide (Br) 365
Formed: C-Br in OCBr 287, C-H in CSC(C)C 386
ΔH = 707 - 673 = 34 kJ/mol

OCCCCO + hydrogen bromide (Br) -> OCCCBr + methanol (CO)
Broken: C-C in OCCCCO 369, Br-H in hydrogen bromide (Br) 365
Formed: C-Br in OCCCBr 302, C-H in methanol (CO) 402
ΔH = 734 - 704 = 30 kJ/mol